Calculated positions (nm) and forces (kJ/mol/nm, ±9), a distorted molecule. Atoms in the order of the SMILES, hydrogens last

## C=CCCC(=O)/N=C\[SiH3]

Energy above the relaxed shape: 25.2 kJ/mol

20
positions, forces
C -0.1631 -0.0198 -0.1567 218 -538 -612
C -0.0450 0.0301 -0.1907 -628 2100 1756
C 0.0075 0.1594 -0.1289 -339 -140 420
C 0.1405 0.1363 -0.0531 -988 178 -265
C 0.1200 0.0395 0.0557 827 -2122 689
O 0.1873 -0.0639 0.0687 -959 1356 -106
N 0.0182 0.0749 0.1487 -807 -1713 782
C -0.0415 -0.0288 0.2050 -65 2043 214
Si -0.0118 -0.2146 0.1779 -456 -102 -219
H -0.1957 -0.1111 -0.2037 -241 -136 80
H -0.2279 0.0291 -0.0872 -214 162 302
H 0.0180 -0.0148 -0.2596 961 -985 -1194
H 0.0253 0.2340 -0.2050 125 136 -386
H -0.0674 0.2050 -0.0608 368 -475 -297
H 0.1715 0.2273 -0.0038 239 447 -159
H 0.2146 0.0979 -0.1206 494 -15 -153
H -0.1196 0.0013 0.2827 966 -379 -986
H 0.1020 -0.2620 0.2564 65 -37 156
H -0.1392 -0.2772 0.2302 475 189 -138
H 0.0023 -0.2496 0.0352 -41 33 113